Enthalpies of homolysis of COC1CC1NO (computed, isolated molecules, 298.15 K, some bonds left out, ±1.8 kJ/mol):

bond: radicals formed | enthalpy of homolysis (kJ/mol)
- C-H: COC1[CH]C1NO + hydrogen atom ([H]) | 457
- C-H: CO[C]1CC1NO + hydrogen atom ([H]) | 434
- C-H: COC1C[C]1NO + hydrogen atom ([H]) | 430
- C-H: [CH2]OC1CC1NO + hydrogen atom ([H]) | 407
- C-O: methoxy radical (C[O]) + ONC1[CH]C1 | 397
- C-N: COC1[CH]C1 + [NH]O | 334
- N-H: COC1CC1[N]O + hydrogen atom ([H]) | 334
- O-H: COC1CC1N[O] + hydrogen atom ([H]) | 317
- N-O: COC1CC1[NH] + hydroxyl radical ([OH]) | 243